Calculated effects of one substituent (gas phase, 298.15 K, from a machine-learned potential, ±0.4 kcal/mol):

**Bond dissociation enthalpy**

{"substituent": "nitro", "molecule": "O=[N+]([O-])c1ncc(C2CC2)cn1", "product": "O=[N+]([O-])c1n[c]c(C2CC2)cn1 + [H]", "bond_dissociation_enthalpy_kcal_per_mol": 106.8}
{"substituent": "formyl", "molecule": "O=Cc1ncc(C2CC2)cn1", "product": "O=Cc1n[c]c(C2CC2)cn1 + [H]", "bond_dissociation_enthalpy_kcal_per_mol": 105.9}
{"substituent": "isopropyl", "molecule": "CC(C)c1ncc(C2CC2)cn1", "product": "CC(C)c1n[c]c(C2CC2)cn1 + [H]", "bond_dissociation_enthalpy_kcal_per_mol": 105.5}
{"substituent": "methoxy", "molecule": "COc1ncc(C2CC2)cn1", "product": "COc1n[c]c(C2CC2)cn1 + [H]", "bond_dissociation_enthalpy_kcal_per_mol": 106.4}
{"substituent": "chloro", "molecule": "Clc1ncc(C2CC2)cn1", "product": "Clc1n[c]c(C2CC2)cn1 + [H]", "bond_dissociation_enthalpy_kcal_per_mol": 106.2}

{"substituent": "H", "molecule": "NCCC(F)F", "product": "[NH]CCC(F)F + [H]", "bond_dissociation_enthalpy_kcal_per_mol": 99.7}
{"substituent": "chloro", "molecule": "NC(Cl)CC(F)F", "product": "[NH]C(Cl)CC(F)F + [H]", "bond_dissociation_enthalpy_kcal_per_mol": 104.4}
{"substituent": "carboxymethyl", "molecule": "NC(CC(=O)O)CC(F)F", "product": "[NH]C(CC(=O)O)CC(F)F + [H]", "bond_dissociation_enthalpy_kcal_per_mol": 102.5}
{"substituent": "carboxy", "molecule": "NC(CC(F)F)C(=O)O", "product": "[NH]C(CC(F)F)C(=O)O + [H]", "bond_dissociation_enthalpy_kcal_per_mol": 102.9}
{"substituent": "hydroxy", "molecule": "NC(O)CC(F)F", "product": "[NH]C(O)CC(F)F + [H]", "bond_dissociation_enthalpy_kcal_per_mol": 102.3}

**Proton affinity**

{"substituent": "mercapto", "molecule": "NC(O)(S)CF", "product": "[NH3+]C(O)(S)CF", "proton_affinity_kcal_per_mol": 207.7}
{"substituent": "2-oxopropyl", "molecule": "CC(=O)CC(N)(O)CF", "product": "CC(=O)CC([NH3+])(O)CF", "proton_affinity_kcal_per_mol": 220.7}
{"substituent": "H", "molecule": "NC(O)CF", "product": "[NH3+]C(O)CF", "proton_affinity_kcal_per_mol": 209.1}
{"substituent": "aminomethyl", "molecule": "NCC(N)(O)CF", "product": "NCC([NH3+])(O)CF", "proton_affinity_kcal_per_mol": 220.3}
{"substituent": "4-aminophenyl", "molecule": "Nc1ccc(C(N)(O)CF)cc1", "product": "Nc1ccc(C([NH3+])(O)CF)cc1", "proton_affinity_kcal_per_mol": 220.3}